**Calculated conformers of N=C(CC1CCC1)c1ccc(N)cc1 (gas phase, atoms numbered as in the SMILES, hydrogens last, from a machine-learned potential, ±0.1 kcal/mol)**

conformer  shape                                                                        ΔE (kcal/mol)
1          N1-C2-C3-C4 102°; C2-C3-C4-C5 -171°; N1-C2-C8-C9 173°; C10-C11-N12-H27 26°   0.00
2          N1-C2-C3-C4 2°; C2-C3-C4-C5 70°; N1-C2-C8-C9 -2°; C10-C11-N12-H27 -157°      0.04
3          N1-C2-C3-C4 -113°; C2-C3-C4-C5 167°; N1-C2-C8-C9 30°; C10-C11-N12-H27 -27°   0.63
4          N1-C2-C3-C4 104°; C2-C3-C4-C5 -168°; N1-C2-C8-C9 173°; C10-C11-N12-H27 157°  0.74